Conformers, computed (gas phase, atoms numbered as in the SMILES, hydrogens last, machine-learned potential, ±0.4 kJ/mol)

C=C/C=C\CO[C@H](C=C)SC:

conformer,shape,energy above the lowest (kJ/mol)
1,C1-C2-C3-C4 -178°; C3-C4-C5-O6 -123°; C4-C5-O6-C7 -174°; C5-O6-C7-C8 -164°; O6-C7-C8-C9 -4°,0.00
2,C1-C2-C3-C4 178°; C3-C4-C5-O6 18°; C4-C5-O6-C7 -174°; C5-O6-C7-C8 -165°; O6-C7-C8-C9 -3°,2.76
3,C1-C2-C3-C4 179°; C3-C4-C5-O6 113°; C4-C5-O6-C7 -71°; C5-O6-C7-C8 -78°; O6-C7-C8-C9 -13°,5.20
4,C1-C2-C3-C4 -180°; C3-C4-C5-O6 113°; C4-C5-O6-C7 -75°; C5-O6-C7-C8 -82°; O6-C7-C8-C9 -13°,5.79
5,C1-C2-C3-C4 -178°; C3-C4-C5-O6 -132°; C4-C5-O6-C7 178°; C5-O6-C7-C8 -82°; O6-C7-C8-C9 -14°,9.15

C=C/C=C/CO[C@H](C=C)c1ccc(OC)cc1:

conformer,shape,energy above the lowest (kJ/mol)
1,C1-C2-C3-C4 -178°; C3-C4-C5-O6 -121°; C4-C5-O6-C7 64°; C5-O6-C7-C8 -176°; O6-C7-C8-C9 -2°,0.00
2,C1-C2-C3-C4 179°; C3-C4-C5-O6 8°; C4-C5-O6-C7 80°; C5-O6-C7-C8 -165°; O6-C7-C8-C9 0°,3.03
3,C1-C2-C3-C4 179°; C3-C4-C5-O6 7°; C4-C5-O6-C7 81°; C5-O6-C7-C8 -161°; O6-C7-C8-C9 125°,5.35
4,C1-C2-C3-C4 180°; C3-C4-C5-O6 2°; C4-C5-O6-C7 -172°; C5-O6-C7-C8 -168°; O6-C7-C8-C9 125°,5.73
5,C1-C2-C3-C4 179°; C3-C4-C5-O6 124°; C4-C5-O6-C7 -178°; C5-O6-C7-C8 -168°; O6-C7-C8-C9 126°,6.46

C=C/C=C/CO[C@H](C=C)c1cccs1:

conformer,shape,energy above the lowest (kJ/mol)
1,C1-C2-C3-C4 -179°; C3-C4-C5-O6 -121°; C4-C5-O6-C7 64°; C5-O6-C7-C8 -176°; O6-C7-C8-C9 -2°,0.00
2,C1-C2-C3-C4 180°; C3-C4-C5-O6 8°; C4-C5-O6-C7 79°; C5-O6-C7-C8 -164°; O6-C7-C8-C9 0°,3.19
3,C1-C2-C3-C4 180°; C3-C4-C5-O6 3°; C4-C5-O6-C7 -174°; C5-O6-C7-C8 -165°; O6-C7-C8-C9 -135°,4.38
4,C1-C2-C3-C4 -179°; C3-C4-C5-O6 132°; C4-C5-O6-C7 -92°; C5-O6-C7-C8 -177°; O6-C7-C8-C9 -3°,6.64
5,C1-C2-C3-C4 180°; C3-C4-C5-O6 -123°; C4-C5-O6-C7 -173°; C5-O6-C7-C8 -170°; O6-C7-C8-C9 125°,6.75

C=C/C=C\CO[C@H](C=C)c1cccs1:

conformer,shape,energy above the lowest (kJ/mol)
1,C1-C2-C3-C4 -178°; C3-C4-C5-O6 -126°; C4-C5-O6-C7 70°; C5-O6-C7-C8 -170°; O6-C7-C8-C9 2°,0.00
2,C1-C2-C3-C4 -178°; C3-C4-C5-O6 -129°; C4-C5-O6-C7 -178°; C5-O6-C7-C8 -171°; O6-C7-C8-C9 -1°,1.77
3,C1-C2-C3-C4 -178°; C3-C4-C5-O6 27°; C4-C5-O6-C7 66°; C5-O6-C7-C8 -175°; O6-C7-C8-C9 119°,2.19
4,C1-C2-C3-C4 178°; C3-C4-C5-O6 123°; C4-C5-O6-C7 173°; C5-O6-C7-C8 -174°; O6-C7-C8-C9 -2°,3.78
5,C1-C2-C3-C4 179°; C3-C4-C5-O6 18°; C4-C5-O6-C7 -177°; C5-O6-C7-C8 -165°; O6-C7-C8-C9 -134°,6.01

C=C/C=C/CO[C@H](F)C=C:

conformer,shape,energy above the lowest (kJ/mol)
1,C1-C2-C3-C4 180°; C3-C4-C5-O6 120°; C4-C5-O6-C7 -71°; C5-O6-C7-F8 -70°; O6-C7-C9-C10 -129°,0.00
2,C1-C2-C3-C4 -180°; C3-C4-C5-O6 -124°; C4-C5-O6-C7 -169°; C5-O6-C7-F8 -66°; O6-C7-C9-C10 -127°,2.65
3,C1-C2-C3-C4 180°; C3-C4-C5-O6 122°; C4-C5-O6-C7 -179°; C5-O6-C7-F8 -68°; O6-C7-C9-C10 -127°,3.48
4,C1-C2-C3-C4 -179°; C3-C4-C5-O6 -121°; C4-C5-O6-C7 -167°; C5-O6-C7-F8 -67°; O6-C7-C9-C10 -9°,3.85
5,C1-C2-C3-C4 179°; C3-C4-C5-O6 1°; C4-C5-O6-C7 -170°; C5-O6-C7-F8 -67°; O6-C7-C9-C10 128°,4.03

C=C/C=C\CO[C@H](F)C=C:

conformer,shape,energy above the lowest (kJ/mol)
1,C1-C2-C3-C4 179°; C3-C4-C5-O6 108°; C4-C5-O6-C7 -70°; C5-O6-C7-F8 -67°; O6-C7-C9-C10 -127°,0.00
2,C1-C2-C3-C4 -179°; C3-C4-C5-O6 -123°; C4-C5-O6-C7 -169°; C5-O6-C7-F8 -66°; O6-C7-C9-C10 -126°,4.37
3,C1-C2-C3-C4 177°; C3-C4-C5-O6 -30°; C4-C5-O6-C7 -68°; C5-O6-C7-F8 -69°; O6-C7-C9-C10 -122°,5.58
4,C1-C2-C3-C4 -179°; C3-C4-C5-O6 -122°; C4-C5-O6-C7 -169°; C5-O6-C7-F8 -66°; O6-C7-C9-C10 127°,5.84
5,C1-C2-C3-C4 179°; C3-C4-C5-O6 137°; C4-C5-O6-C7 -175°; C5-O6-C7-F8 -67°; O6-C7-C9-C10 130°,6.35